## Computed proton affinities (gas phase, 298.15 K, machine-learned potential, ±1.9 kJ/mol)

### CC1CC(S)CO1

{"ion_formed": "CC1CC(S)C[OH+]1", "atom": "O", "proton_affinity_kj_per_mol": 830}
{"ion_formed": "CC1CC([SH2+])CO1", "atom": "S", "proton_affinity_kj_per_mol": 807}

### CC1COC(C#N)C1

{"ion_formed": "CC1COC(C#[NH+])C1", "atom": "N", "proton_affinity_kj_per_mol": 798}
{"ion_formed": "CC1C[OH+]C(C#N)C1", "atom": "O", "proton_affinity_kj_per_mol": 773}

### CC1COC(C(=O)O)C1

{"ion_formed": "CC1C[OH+]C(C(=O)O)C1", "atom": "O", "proton_affinity_kj_per_mol": 842}
{"ion_formed": "CC1COC(C(O)=[OH+])C1", "atom": "O", "proton_affinity_kj_per_mol": 838}